**Electron affinities of radicals, computed (isolated molecules, 298.15 K, machine-learned potential, ±0.4 kcal/mol)**

radical: anion, electron affinity (kcal/mol)
Cc1cc(C([NH])=O)n[nH]1: Cc1cc(C([NH-])=O)n[nH]1, 63.5
CC1=CC(C(N)=O)=N[N]1: Cc1cc(C(N)=O)n[n-]1, 76.3
CC1=CC(C=O)=N[N]1: Cc1cc(C=O)n[n-]1, 80.6
Cc1cc(C[O])[nH]n1: Cc1cc(C[O-])[nH]n1, 58.2
CC1=N[N]C(CO)=C1: Cc1cc(CO)[n-]n1, 69.8
Cc1cc([NH])n[nH]1: Cc1cc([NH-])n[nH]1, 27.7
CC1=CC(N)=N[N]1: Cc1cc(N)n[n-]1, 48.8
Cc1cc([O])n[nH]1: Cc1cc([O-])n[nH]1, 42.9
Cc1cc([S])n[nH]1: Cc1cc([S-])n[nH]1, 47.9
CC1=CC(S)=N[N]1: Cc1cc(S)n[n-]1, 62.3